# Bond lengths and angles (computed, gas phase, atoms numbered as in the SMILES, hydrogens last)

## C[Si](C)(C)C1=C[C@H](C#N)C1

bond,length (Å)
C1-Si2,1.867
Si2-C3,1.866
Si2-C4,1.864
Si2-C5,1.864
C5=C6,1.347
C6-C7,1.517
C7-C8,1.458
C8#N9,1.157
C7-C10,1.567
C10-C5,1.530

angle,value (degrees)
C1-Si2-C3,109.8
C1-Si2-C4,110.9
C1-Si2-C5,108.6
C3-Si2-C4,110.9
C3-Si2-C5,108.4
C4-Si2-C5,108.0
Si2-C5-C6,133.8
Si2-C5-C10,133.5
C6-C5-C10,92.7
C5-C6-C7,95.6
C6-C7-C8,116.6
C6-C7-C10,85.1
C8-C7-C10,115.7
C7-C8-N9,179.0

## CN(C)[C@H]1CC[C@H]2[C@H]1C[C@@H]1CCCC[C@@]12NO

bond,length (Å)
C1-N2,1.458
N2-C3,1.457
N2-C4,1.466
C4-C5,1.562
C5-C6,1.541
C6-C7,1.516
C7-C8,1.521
C8-C9,1.523
C9-C10,1.543
C10-C11,1.523
C11-C12,1.526
C12-C13,1.545
C13-C14,1.529
C14-C15,1.525
C15-N16,1.472
N16-O17,1.442
C8-C4,1.543
C15-C10,1.570
C15-C7,1.527

angle,value (degrees)
C1-N2-C3,106.8
C1-N2-C4,111.1
C3-N2-C4,110.1
N2-C4-C5,111.8
N2-C4-C8,114.7
C5-C4-C8,102.3
C4-C5-C6,107.5
C5-C6-C7,99.9
C6-C7-C8,101.9
C6-C7-C15,126.4
C8-C7-C15,104.9
C7-C8-C9,101.6
C7-C8-C4,104.5
C9-C8-C4,129.2

## N[C@H]1CCC[C@](CC(F)(F)F)(C(F)F)[C@]1(F)C(F)(F)F

bond,length (Å)
N1-C2,1.450
C2-C3,1.522
C3-C4,1.516
C4-C5,1.519
C5-C6,1.543
C6-C7,1.551
C7-C8,1.512
C8-F9,1.334
C8-F10,1.341
C8-F11,1.341
C6-C12,1.538
C12-F13,1.357
C12-F14,1.354
C6-C15,1.570
C15-F16,1.389
C15-C17,1.552
C17-F18,1.333
C17-F19,1.338
C17-F20,1.330
C15-C2,1.557

angle,value (degrees)
N1-C2-C3,108.0
N1-C2-C15,115.0
C3-C2-C15,110.7
C2-C3-C4,112.1
C3-C4-C5,110.1
C4-C5-C6,113.8
C5-C6-C7,111.1
C5-C6-C12,108.6
C5-C6-C15,107.1
C7-C6-C12,110.3
C7-C6-C15,109.8
C12-C6-C15,109.8
C6-C7-C8,119.1
C7-C8-F9,114.1

## CC#CC[C@H](C(=O)O)c1ccc([N+](=O)[O-])cc1

bond,length (Å)
C1-C2,1.460
C2#C3,1.206
C3-C4,1.460
C4-C5,1.536
C5-C6,1.512
C6=O7,1.203
C6-O8,1.345
C5-C9,1.513
C9:C10,1.393
C10:C11,1.388
C11:C12,1.385
C12-N13,1.468
N13=O14,1.222
N13-O15,1.222
C12:C16,1.386
C16:C17,1.387
C17:C9,1.396

angle,value (degrees)
C1-C2-C3,179.3
C2-C3-C4,177.8
C3-C4-C5,111.3
C4-C5-C6,109.9
C4-C5-C9,111.8
C6-C5-C9,109.0
C5-C6-O7,125.2
C5-C6-O8,111.7
O7-C6-O8,123.1
C5-C9-C10,120.2
C5-C9-C17,120.3
C10-C9-C17,119.5
C9-C10-C11,120.7
C10-C11-C12,118.4